Tautomeric equilibria (computed, isolated molecules, 298.15 K, ±0.5 kcal/mol)

tautomer A,tautomer B,ΔH (A to B) (kcal/mol),ΔG (A to B) (kcal/mol),B at equilibrium (%)
N#CCOC(O)=NCCO,N#CCOC(=O)NCCO,-17.0,-18.1,>99
N#CCOC(O)=NCCl,N#CCOC(=O)NCCl,-18.4,-18.8,>99
N#CCOC(=O)NC=[N+]([O-])O,N#CCOC(=O)NC[N+](=O)[O-],-10.9,-10.5,>99
N#CCOC(O)=NC[N+](=O)[O-],N#CCOC(=O)NC[N+](=O)[O-],-18.2,-18.9,>99
N#CCOC(O)=NC=[N+]([O-])O,N#CCOC(=O)NC[N+](=O)[O-],-22.4,-23.2,>99